## Reaction enthalpies from bond strengths, computed (isolated molecules, 298.15 K, bond dissociation enthalpies in kJ/mol, from a machine-learned potential, ±2 kJ/mol)

Oc1cnc(-c2ccccc2)nc1 + [H][H] -> c1ccc(-c2ncccn2)cc1 + O; broken C-O in Oc1cnc(-c2ccccc2)nc1 466.1, H-H in [H][H] 435.4; formed C-H in c1ccc(-c2ncccn2)cc1 480.4, O-H in O 496.4; ΔH 901.5 - 976.8 = -75.3 kJ/mol

Oc1cnc(Br)nc1 + N -> NO + Brc1ncccn1; broken O-C in Oc1cnc(Br)nc1 466.8, N-H in N 448.6; formed O-N in NO 265.9, C-H in Brc1ncccn1 482.2; ΔH 915.4 - 748.1 = 167.3 kJ/mol